Conformers, computed (isolated molecules, atoms numbered as in the SMILES, hydrogens last, ±0.4 kJ/mol):

**CC(C)(C)[C@H]1NCS[C@@H]1S(C)(=O)=O**

conformer	shape	relative energy (kJ/mol)
1	C1-C2-C5-N6 54°; S8-C9-S10-C11 51°	0.0
2	C1-C2-C5-N6 -64°; S8-C9-S10-C11 58°	2.4
3	C1-C2-C5-N6 57°; S8-C9-S10-C11 -52°	11.8
4	C1-C2-C5-N6 174°; S8-C9-S10-C11 56°	12.5
5	C1-C2-C5-N6 -62°; S8-C9-S10-C11 -61°	13.3

**CC(C)(C)[C@H]1NCS[C@@H]2CCCC[C@H]21**

conformer	shape	relative energy (kJ/mol)
1	C1-C2-C5-N6 31°; C2 on C5 axial; C10 on C9 equatorial; C13 on C14 equatorial; S8 on C9 equatorial; C5 on C14 equatorial	0.0
2	C1-C2-C5-N6 63°	1.4
3	C1-C2-C5-N6 161°	20.7
4	C1-C2-C5-N6 150°	25.1
5	C1-C2-C5-N6 -53°	30.9

**CC(C)(C)[C@H]1NO[C@H](F)[C@@H]1NC(=O)CCSc1ccccc1**

conformer	shape	relative energy (kJ/mol)
1	C1-C2-C5-N6 -178°; C8-C10-N11-C12 123°; C10-N11-C12-O13 1°; N11-C12-C14-C15 154°; C12-C14-C15-S16 176°	0.0
2	C1-C2-C5-N6 -178°; C8-C10-N11-C12 122°; C10-N11-C12-O13 1°; N11-C12-C14-C15 145°; C12-C14-C15-S16 173°	0.1
3	C1-C2-C5-N6 -56°; C8-C10-N11-C12 122°; C10-N11-C12-O13 2°; N11-C12-C14-C15 164°; C12-C14-C15-S16 178°	0.2
4	C1-C2-C5-N6 176°; C8-C10-N11-C12 166°; C10-N11-C12-O13 -9°; N11-C12-C14-C15 -110°; C12-C14-C15-S16 59°	2.7
5	C1-C2-C5-N6 -60°; C8-C10-N11-C12 161°; C10-N11-C12-O13 -1°; N11-C12-C14-C15 -111°; C12-C14-C15-S16 68°	10.2

**CC(C)(C)[C@H]1NO[C@@H](F)[C@@H]1NC(=O)CCSc1ccccc1**

conformer	shape	relative energy (kJ/mol)
1	C1-C2-C5-N6 177°; C8-C10-N11-C12 80°; C10-N11-C12-O13 3°; N11-C12-C14-C15 -167°; C12-C14-C15-S16 -179°	0.0
2	C1-C2-C5-N6 -62°; C8-C10-N11-C12 143°; C10-N11-C12-O13 -10°; N11-C12-C14-C15 -112°; C12-C14-C15-S16 58°	1.0
3	C1-C2-C5-N6 61°; C8-C10-N11-C12 -175°; C10-N11-C12-O13 -12°; N11-C12-C14-C15 -101°; C12-C14-C15-S16 63°	4.6
4	C1-C2-C5-N6 62°; C8-C10-N11-C12 -62°; C10-N11-C12-O13 -4°; N11-C12-C14-C15 -78°; C12-C14-C15-S16 -73°; hydrogen bond N6-H···O13 2.22 Å	10.3
5	C1-C2-C5-N6 61°; C8-C10-N11-C12 -61°; C10-N11-C12-O13 -1°; N11-C12-C14-C15 42°; C12-C14-C15-S16 -83°; hydrogen bond N6-H···O13 2.24 Å	11.8

**CC(C)(C)[C@H]1OC[C@H](CC(N)=O)[C@H](C(F)(F)F)S1**

conformer	shape	relative energy (kJ/mol)
1	C1-C2-C5-O6 -58°; C7-C8-C9-C10 175°; C8-C9-C10-N11 162°; C9-C10-N11-H34 -175°; C8-C13-C14-F15 -179°; C2 on C5 equatorial; C9 on C8 equatorial; C14 on C13 axial	0.0
2	C1-C2-C5-O6 179°; C7-C8-C9-C10 71°; C8-C9-C10-N11 -154°; C9-C10-N11-H34 -5°; C8-C13-C14-F15 61°; C2 on C5 equatorial; C9 on C8 equatorial; C14 on C13 axial	4.9
3	C1-C2-C5-O6 179°; C7-C8-C9-C10 71°; C8-C9-C10-N11 -159°; C9-C10-N11-H34 -172°; C8-C13-C14-F15 -60°; C2 on C5 equatorial; C9 on C8 equatorial; C14 on C13 axial	5.0
4	C1-C2-C5-O6 60°; C7-C8-C9-C10 71°; C8-C9-C10-N11 100°; C9-C10-N11-H34 179°; C8-C13-C14-F15 178°; C2 on C5 equatorial; C9 on C8 equatorial; C14 on C13 axial	10.2

**CC(C)(C)[C@H]1OC[C@@H](CC(N)=O)[C@@H](C(F)(F)F)S1**

conformer	shape	relative energy (kJ/mol)
1	C1-C2-C5-O6 60°; C7-C8-C9-C10 -64°; C8-C9-C10-N11 160°; C9-C10-N11-H34 -5°; C8-C13-C14-F15 -46°; C2 on C5 equatorial; C9 on C8 axial; C14 on C13 equatorial	0.0
2	C1-C2-C5-O6 -60°; C7-C8-C9-C10 -142°; C8-C9-C10-N11 -154°; C9-C10-N11-H34 175°; C8-C13-C14-F15 64°; C2 on C5 equatorial; C9 on C8 axial; C14 on C13 equatorial	5.1
3	C1-C2-C5-O6 61°; C7-C8-C9-C10 8°; C8-C9-C10-N11 111°; C9-C10-N11-H34 -171°; C8-C13-C14-F15 -43°; C2 on C5 equatorial; C9 on C8 axial; C14 on C13 equatorial	13.9
4	C1-C2-C5-O6 66°; C7-C8-C9-C10 -173°; C8-C9-C10-N11 -147°; C9-C10-N11-H34 16°; C8-C13-C14-F15 -65°	17.7
5	C1-C2-C5-O6 -176°; C7-C8-C9-C10 -173°; C8-C9-C10-N11 -155°; C9-C10-N11-H34 16°; C8-C13-C14-F15 177°	17.7